Electron affinities of radicals, calculated (isolated molecules, 298.15 K, machine-learned potential, ±2 kJ/mol)

radical,anion,electron affinity (kJ/mol)
CN(C)COC(=O)[C](O)F,CN(C)COC(=O)[C-](O)F,127
N#C[CH]CCCCBr,N#C[CH-]CCCCBr,161
C#CC[C](C=O)CC(=C)C,C#CC[C-](C=O)CC(=C)C,194
[CH2]C(=O)c1ccc2cc(C)oc2c1,[CH2-]C(=O)c1ccc2cc(C)oc2c1,198
CSc1cccc([N]CC2(C)CCCCC(P(C)C)C2)c1,CSc1cccc([N-]CC2(C)CCCCC(P(C)C)C2)c1,201
[CH2]C(=O)c1cc2cccc(C(C)C)c2[nH]1,[CH2-]C(=O)c1cc2cccc(C(C)C)c2[nH]1,224
CC(C)c1cc(S)cc([S])n1,CC(C)c1cc(S)cc([S-])n1,268
CC(=O)C1=Cc2cccc(C(C)C)c2[N]1,CC(=O)c1cc2cccc(C(C)C)c2[n-]1,281
CC(C)c1cc([S])cc(S)n1,CC(C)c1cc([S-])cc(S)n1,289
CN(C)COC(=O)C([O])F,CN(C)COC(=O)C([O-])F,307
[C]#CCC(C=O)CC(=C)C,[C-]#CCC(C=O)CC(=C)C,317